## Bonds broken and formed (calculated, isolated molecules, 298.15 K, bond dissociation enthalpies in kcal/mol, from a machine-learned potential, ±0.5 kcal/mol)

COC(=O)C(=S)CCCl + ammonia (N) -> NCCCl + COC(=O)C=S; broken C-C in COC(=O)C(=S)CCCl 81.8, N-H in ammonia (N) 107.2; formed C-N in NCCCl 86.2, C-H in COC(=O)C=S 89.3; ΔH 189.0 - 175.5 = 13.5 kcal/mol

COC[Si](C)(C)C + methane (C) -> CC[Si](C)(C)C + methanol (CO); broken C-O in COC[Si](C)(C)C 79.5, C-H in methane (C) 104.7; formed C-C in CC[Si](C)(C)C 86.2, O-H in methanol (CO) 104.7; ΔH 184.2 - 190.9 = -6.7 kcal/mol